**Bond lengths and angles (calculated, gas phase, atoms numbered as in the SMILES, hydrogens last)**

CS(=O)(=O)N[C@H](C(=O)O)c1ccc(F)cc1

bond: length (Å)
C1-S2: 1.760
S2=O3: 1.426
S2=O4: 1.431
S2-N5: 1.642
N5-C6: 1.455
C6-C7: 1.517
C7=O8: 1.203
C7-O9: 1.338
C6-C10: 1.512
C10:C11: 1.389
C11:C12: 1.392
C12:C13: 1.381
C13-F14: 1.341
C13:C15: 1.386
C15:C16: 1.387
C16:C10: 1.395
C1-H17: 1.087
C1-H18: 1.087
C1-H19: 1.085
N5-H20: 1.013
C6-H21: 1.093
O9-H22: 0.966
C11-H23: 1.081
C12-H24: 1.079
C15-H25: 1.080
C16-H26: 1.082

angle: value (degrees)
C1-S2-O3: 108.6
C1-S2-O4: 107.2
C1-S2-N5: 103.1
O3-S2-O4: 121.3
O3-S2-N5: 106.1
O4-S2-N5: 109.0
S2-N5-C6: 118.6
N5-C6-C7: 107.1
N5-C6-C10: 111.8
C7-C6-C10: 111.8
C6-C7-O8: 124.7
C6-C7-O9: 111.3
O8-C7-O9: 123.9
C6-C10-C11: 120.4

CS(=O)(=O)N[C@H](C(=O)O)c1ccncc1

bond: length (Å)
C1-S2: 1.759
S2=O3: 1.426
S2=O4: 1.431
S2-N5: 1.644
N5-C6: 1.453
C6-C7: 1.517
C7=O8: 1.202
C7-O9: 1.337
C6-C10: 1.512
C10:C11: 1.386
C11:C12: 1.392
C12:N13: 1.333
N13:C14: 1.338
C14:C15: 1.387
C15:C10: 1.392
C1-H16: 1.087
C1-H17: 1.085
C1-H18: 1.087
N5-H19: 1.013
C6-H20: 1.093
O9-H21: 0.966
C11-H22: 1.081
C12-H23: 1.082
C14-H24: 1.082
C15-H25: 1.082

angle: value (degrees)
C1-S2-O3: 108.5
C1-S2-O4: 107.2
C1-S2-N5: 103.2
O3-S2-O4: 121.4
O3-S2-N5: 106.3
O4-S2-N5: 108.7
S2-N5-C6: 118.5
N5-C6-C7: 107.3
N5-C6-C10: 111.5
C7-C6-C10: 111.5
C6-C7-O8: 124.6
C6-C7-O9: 111.2
O8-C7-O9: 124.1
C6-C10-C11: 121.0

C[S@](=O)[C@@H](NC(F)F)C(=O)O

bond: length (Å)
C1-S2: 1.792
S2=O3: 1.502
S2-C4: 1.843
C4-N5: 1.433
N5-C6: 1.419
C6-F7: 1.353
C6-F8: 1.343
C4-C9: 1.533
C9=O10: 1.203
C9-O11: 1.320
C1-H12: 1.088
C1-H13: 1.088
C1-H14: 1.087
C4-H15: 1.096
N5-H16: 1.016
C6-H17: 1.093
O11-H18: 0.994

angle: value (degrees)
C1-S2-O3: 107.0
C1-S2-C4: 97.5
O3-S2-C4: 103.8
S2-C4-N5: 110.2
S2-C4-C9: 111.3
N5-C4-C9: 110.6
C4-N5-C6: 114.9
N5-C6-F7: 108.7
N5-C6-F8: 108.2
F7-C6-F8: 108.7
C4-C9-O10: 120.4
C4-C9-O11: 116.1
O10-C9-O11: 123.5

C[S@](=O)[C@H](NS)C(=O)O

bond: length (Å)
C1-S2: 1.793
S2=O3: 1.503
S2-C4: 1.851
C4-N5: 1.437
N5-S6: 1.694
C4-C7: 1.530
C7=O8: 1.198
C7-O9: 1.334
C1-H10: 1.088
C1-H11: 1.089
C1-H12: 1.087
C4-H13: 1.088
N5-H14: 1.011
S6-H15: 1.349
O9-H16: 0.988

angle: value (degrees)
C1-S2-O3: 107.6
C1-S2-C4: 98.0
O3-S2-C4: 102.8
S2-C4-N5: 109.3
S2-C4-C7: 110.3
N5-C4-C7: 109.7
C4-N5-S6: 117.8
C4-C7-O8: 121.6
C4-C7-O9: 115.4
O8-C7-O9: 123.0

C[S@](=O)[C@@H](N[Si](C)(C)C)C(=O)O

bond: length (Å)
C1-S2: 1.793
S2=O3: 1.503
S2-C4: 1.853
C4-N5: 1.419
N5-Si6: 1.742
Si6-C7: 1.858
Si6-C8: 1.866
Si6-C9: 1.862
C4-C10: 1.531
C10=O11: 1.202
C10-O12: 1.326
C1-H13: 1.088
C1-H14: 1.086
C1-H15: 1.088
C4-H16: 1.096
N5-H17: 1.013
C7-H18: 1.090
C7-H19: 1.091
C7-H20: 1.091
C8-H21: 1.091
C8-H22: 1.091
C8-H23: 1.092
C9-H24: 1.091
C9-H25: 1.090
C9-H26: 1.092
O12-H27: 0.990

angle: value (degrees)
C1-S2-O3: 107.1
C1-S2-C4: 97.7
O3-S2-C4: 104.7
S2-C4-N5: 110.8
S2-C4-C10: 109.4
N5-C4-C10: 112.0
C4-N5-Si6: 123.7
N5-Si6-C7: 105.6
N5-Si6-C8: 111.1
N5-Si6-C9: 108.3
C7-Si6-C8: 110.8
C7-Si6-C9: 112.1
C8-Si6-C9: 108.9
C4-C10-O11: 121.1

C[S@](=O)[C@H](Nc1ccc(C#N)cc1)C(=O)O

bond: length (Å)
C1-S2: 1.787
S2=O3: 1.499
S2-C4: 1.848
C4-N5: 1.421
N5-C6: 1.394
C6:C7: 1.397
C7:C8: 1.388
C8:C9: 1.392
C9-C10: 1.432
C10#N11: 1.158
C9:C12: 1.399
C12:C13: 1.380
C4-C14: 1.539
C14=O15: 1.201
C14-O16: 1.323
C13:C6: 1.402
C1-H17: 1.088
C1-H18: 1.088
C1-H19: 1.087
C4-H20: 1.093
N5-H21: 1.012
C7-H22: 1.079
C8-H23: 1.080
C12-H24: 1.080
C13-H25: 1.082
O16-H26: 0.984

angle: value (degrees)
C1-S2-O3: 106.1
C1-S2-C4: 97.8
O3-S2-C4: 103.6
S2-C4-N5: 111.4
S2-C4-C14: 107.4
N5-C4-C14: 110.4
C4-N5-C6: 122.8
N5-C6-C7: 123.5
N5-C6-C13: 117.7
C7-C6-C13: 118.8
C6-C7-C8: 120.3
C7-C8-C9: 120.6
C8-C9-C10: 120.3
C8-C9-C12: 119.3